Calculated isomers (isolated molecules, 298.15 K):

C9H14N2OS (±1 kJ/mol)

isomer                          relative enthalpy (kJ/mol)
CS[C@@H]1CCC[C@@H]1Oc1c[nH]cn1  6.7
CS[C@@H]1CCC[C@H]1Oc1c[nH]cn1   0.0

C4H7NO4 (±1.7 kJ/mol)

isomer                 relative enthalpy (kJ/mol)
N[C@@](O)(CC=O)C(=O)O  15.6
N[C@@](O)(C=O)CC(=O)O  10.3
NC(=O)C(O)(O)CC=O      1.7
NC(=O)CC(O)(O)C=O      0.0

C4H8O2S (±0.7 kJ/mol)

isomer               relative enthalpy (kJ/mol)
C/C(O)=C\[S@@](C)=O  30.7
C/C(O)=C/[S@@](C)=O  0.0

C4H5FO3 (±0.8 kJ/mol)

isomer                   relative enthalpy (kJ/mol)
CC(=O)O[C@@H]1O[C@@H]1F  5.6
CC(=O)O[C@@H]1O[C@H]1F   0.0